Molecules relaxed and distorted, calculated positions (Å). Atoms in the order of the SMILES, hydrogens last

## NCCC(=O)c1ccccc1

Relaxed:
atom x y z
N1 2.076 2.571 1.395
C2 1.080 1.854 2.187
C3 0.070 1.183 1.275
C4 0.675 0.052 0.471
O5 1.844 -0.258 0.609
C6 -0.194 -0.691 -0.490
C7 0.360 -1.765 -1.190
C8 -0.410 -2.483 -2.092
C9 -1.741 -2.135 -2.305
C10 -2.300 -1.067 -1.612
C11 -1.529 -0.348 -0.705
H12 2.696 1.897 0.964
H13 2.644 3.151 1.996
H14 1.513 1.099 2.851
H15 0.555 2.578 2.809
H16 -0.763 0.776 1.854
H17 -0.348 1.920 0.586
H18 1.395 -2.016 -1.011
H19 0.025 -3.313 -2.631
H20 -2.340 -2.693 -3.010
H21 -3.332 -0.795 -1.777
H22 -1.973 0.482 -0.174

211.6 kcal/mol higher:
atom x y z
N1 2.294 2.493 1.394
C2 1.093 1.813 2.255
C3 0.080 1.121 1.356
C4 0.657 0.085 0.575
O5 1.787 -0.266 0.664
C6 0.058 -0.565 -0.472
C7 0.340 -1.701 -1.126
C8 -0.408 -2.331 -2.103
C9 -1.736 -2.141 -2.305
C10 -2.269 -1.099 -1.722
C11 -1.435 -0.537 -0.625
H12 2.689 1.925 0.902
H13 2.691 3.197 1.876
H14 1.549 1.025 2.818
H15 0.519 2.440 2.753
H16 -0.619 0.815 1.671
H17 -0.381 1.865 0.612
H18 1.513 -2.137 -0.956
H19 -0.011 -3.355 -2.682
H20 -2.208 -2.774 -3.053
H21 -3.143 -0.805 -1.636
H22 -1.846 0.156 -0.265

## C#CCC[C@H](O)[C@H](O)CC#N

Relaxed:
atom x y z
C1 3.233 1.666 -0.316
C2 2.629 0.940 0.435
C3 1.876 0.053 1.325
C4 0.383 -0.036 0.992
C5 0.117 -0.531 -0.423
O6 0.303 0.489 -1.400
C7 -1.300 -1.038 -0.664
O8 -1.408 -1.472 -2.003
C9 -2.387 0.016 -0.396
C10 -2.672 0.206 1.024
N11 -2.886 0.325 2.154
H12 3.779 2.312 -0.958
H13 1.998 0.407 2.349
H14 2.320 -0.943 1.278
H15 -0.086 0.938 1.129
H16 -0.077 -0.720 1.707
H17 0.785 -1.372 -0.643
H18 1.191 0.850 -1.299
H19 -1.479 -1.909 -0.034
H20 -0.929 -0.827 -2.533
H21 -3.298 -0.322 -0.885
H22 -2.095 0.968 -0.840

35.7 kcal/mol higher:
atom x y z
C1 3.277 1.687 -0.313
C2 2.671 0.970 0.507
C3 1.838 0.024 1.309
C4 0.380 -0.071 1.007
C5 0.126 -0.506 -0.366
O6 0.223 0.481 -1.463
C7 -1.331 -1.061 -0.700
O8 -1.439 -1.457 -2.057
C9 -2.400 0.019 -0.362
C10 -2.665 0.138 0.990
N11 -2.923 0.299 2.188
H12 3.752 2.292 -0.940
H13 1.948 0.393 2.369
H14 2.325 -0.966 1.255
H15 -0.017 0.928 1.164
H16 -0.087 -0.704 1.642
H17 0.749 -1.380 -0.622
H18 1.191 0.860 -1.278
H19 -1.489 -1.927 -0.108
H20 -0.909 -0.865 -2.515
H21 -3.208 -0.336 -0.935
H22 -2.154 0.941 -0.808